Bond strengths of CC(C)(C)c1ccncc1C(=O)O, computed (gas phase, 298.15 K, ±0.6 kcal/mol)

| bond | radicals formed | bond dissociation enthalpy (kcal/mol) |
| --- | --- | --- |
| C-C | methyl radical ([CH3]) + C[C](C)c1ccncc1C(=O)O | 74.2 |
| C-C | tert-butyl radical (C[C](C)C) + O=C(O)c1[c]ccnc1 | 93.4 |
| C-C | CC(C)(C)c1[c]cncc1 + O=[C]O | 98.6 |
| C-H | [CH2]C(C)(C)c1ccncc1C(=O)O + hydrogen atom ([H]) | 102.0 |
| C-O | CC(C)(C)c1ccncc1[C]=O + hydroxyl radical ([OH]) | 104.7 |
| C-H | CC(C)(C)c1c[c]ncc1C(=O)O + hydrogen atom ([H]) | 107.7 |
| C-H | CC(C)(C)c1ccn[c]c1C(=O)O + hydrogen atom ([H]) | 107.8 |
| O-H | CC(C)(C)c1ccncc1C([O])=O + hydrogen atom ([H]) | 107.9 |
| C-H | CC(C)(C)c1[c]cncc1C(=O)O + hydrogen atom ([H]) | 111.2 |